Electron affinities of radicals (computed, isolated molecules, 298.15 K, from a machine-learned potential, ±0.5 kcal/mol)

radical: anion; electron affinity (kcal/mol)
C=CC1CCCC([O])N1: C=CC1CCCC([O-])N1; 51.5
C=CC1CCCC(O)[N]1: C=CC1CCCC(O)[N-]1; 32.2